Calculated conformers (isolated molecules, atoms numbered as in the SMILES, hydrogens last, machine-learned potential, ±0.1 kcal/mol)

CP(C)[C@H]1CC[C@H](NC(=O)c2ccsc2)C1:

| conformer | shape | relative energy (kcal/mol) |
| --- | --- | --- |
| 1 | C1-P2-C4-C5 175°; C6-C7-N8-C9 75°; C7-N8-C9-O10 4°; N8-C9-C11-C12 162° | 0.00 |
| 2 | C1-P2-C4-C5 175°; C6-C7-N8-C9 167°; C7-N8-C9-O10 5°; N8-C9-C11-C12 -9° | 0.20 |
| 3 | C1-P2-C4-C5 166°; C6-C7-N8-C9 81°; C7-N8-C9-O10 1°; N8-C9-C11-C12 -161° | 0.35 |
| 4 | C1-P2-C4-C5 -77°; C6-C7-N8-C9 164°; C7-N8-C9-O10 -5°; N8-C9-C11-C12 -165° | 0.49 |
| 5 | C1-P2-C4-C5 172°; C6-C7-N8-C9 -58°; C7-N8-C9-O10 2°; N8-C9-C11-C12 -11° | 0.85 |

CP(C)[C@H]1CC[C@H](NCc2ccccc2)N1:

| conformer | shape | relative energy (kcal/mol) |
| --- | --- | --- |
| 1 | C1-P2-C4-C5 69°; C6-C7-N8-C9 166°; C7-N8-C9-C10 -177°; N8-C9-C10-C11 -61° | 0.00 |
| 2 | C1-P2-C4-C5 -180°; C6-C7-N8-C9 77°; C7-N8-C9-C10 73°; N8-C9-C10-C11 -138° | 0.18 |
| 3 | C1-P2-C4-C5 70°; C6-C7-N8-C9 67°; C7-N8-C9-C10 175°; N8-C9-C10-C11 -120° | 0.28 |
| 4 | C1-P2-C4-C5 170°; C6-C7-N8-C9 65°; C7-N8-C9-C10 58°; N8-C9-C10-C11 -107° | 0.32 |
| 5 | C1-P2-C4-C5 69°; C6-C7-N8-C9 69°; C7-N8-C9-C10 -84°; N8-C9-C10-C11 136° | 0.40 |

CP(C)[C@H]1CC[C@H](NO)S1:

| conformer | shape | relative energy (kcal/mol) |
| --- | --- | --- |
| 1 | C1-P2-C4-C5 -180°; C6-C7-N8-O9 84°; C7-N8-O9-H24 -126° | 0.00 |
| 2 | C1-P2-C4-C5 -70°; C6-C7-N8-O9 83°; C7-N8-O9-H24 -126° | 0.58 |
| 3 | C1-P2-C4-C5 -69°; C6-C7-N8-O9 -178°; C7-N8-O9-H24 -124° | 0.97 |
| 4 | C1-P2-C4-C5 -171°; C6-C7-N8-O9 175°; C7-N8-O9-H24 104° | 1.90 |
| 5 | C1-P2-C4-C5 -69°; C6-C7-N8-O9 57°; C7-N8-O9-H24 126° | 1.98 |

CP(C)[C@H]1CC[C@](O)(C(=O)O)[C@H]1F:

| conformer | shape | relative energy (kcal/mol) |
| --- | --- | --- |
| 1 | C1-P2-C4-C5 176°; C6-C7-O8-H25 92°; C6-C7-C9-O10 -51°; C7-C9-O11-H26 -2°; hydrogen bond O11-H···O8 1.87 Å | 0.00 |
| 2 | C1-P2-C4-C5 66°; C6-C7-O8-H25 96°; C6-C7-C9-O10 -52°; C7-C9-O11-H26 -1°; hydrogen bond O11-H···O8 1.88 Å | 0.06 |
| 3 | C1-P2-C4-C5 -61°; C6-C7-O8-H25 94°; C6-C7-C9-O10 -53°; C7-C9-O11-H26 -1°; hydrogen bond O11-H···O8 1.87 Å | 1.01 |
| 4 | C1-P2-C4-C5 165°; C6-C7-O8-H25 160°; C6-C7-C9-O10 -49°; C7-C9-O11-H26 178° | 1.18 |